# Reaction energies, calculated (isolated molecules, 298.15 K, machine-learned potential, ±3 kJ/mol)

reaction	reaction enthalpy (kJ/mol)
C=CC#CCC(=O)OC + water, O ⇌ COC(=O)CC#CCCO	-42.1
COc1ccc(C(=O)S)cc1 + hydrogen, [H][H] ⇌ COc1ccc(C(O)S)cc1	-25.5
CC(C)N1CCOC(CCCl)C1 + hydrogen chloride, Cl ⇌ CCC1CN(C(C)C)CCO1 + chlorine, ClCl	122.9
COC(Cl)C(Cl)c1ccc(N)cc1 + hydrogen chloride, Cl ⇌ COCC(Cl)c1ccc(N)cc1 + chlorine, ClCl	138.0